# Heats of reaction (computed, gas phase, 298.15 K, from a machine-learned potential, ±0.03 eV)

| reaction | type | reaction enthalpy (eV) |
| --- | --- | --- |
| CSCC(O)CC1CC1 + ClCl (chlorine) → OC(CSCCl)CC1CC1 + Cl (hydrogen chloride) | chlorination of a saturated carbon | -1.131 |